Molecules relaxed and distorted, computed positions (Å). Atoms in the order of the SMILES, hydrogens last

# OC1=NNCC1

0.292 eV higher:
atom	x (Å)	y (Å)	z (Å)
O1	0.862	-2.099	0.174
C2	0.516	-0.783	0.147
N3	1.221	0.116	0.748
N4	0.587	1.296	0.355
C5	-0.758	1.027	-0.109
C6	-0.583	-0.353	-0.754
H7	1.696	-2.219	0.709
H8	0.579	1.916	1.133
H9	-1.417	0.892	0.739
H10	-1.126	1.780	-0.838
H11	-1.435	-1.080	-0.624
H12	-0.274	-0.368	-1.789

Relaxed:
atom	x (Å)	y (Å)	z (Å)
O1	0.914	-2.147	0.180
C2	0.565	-0.850	0.144
N3	1.186	0.071	0.764
N4	0.603	1.309	0.364
C5	-0.761	0.997	-0.112
C6	-0.566	-0.388	-0.720
H7	1.706	-2.212	0.725
H8	0.595	1.907	1.178
H9	-1.472	0.936	0.718
H10	-1.096	1.748	-0.821
H11	-1.440	-1.030	-0.660
H12	-0.235	-0.339	-1.760

# COC(=O)[C@@H]1C[C@H]1CCl

Relaxed:
atom	x (Å)	y (Å)	z (Å)
C1	-3.280	0.046	0.394
O2	-2.036	0.424	-0.204
C3	-1.016	-0.399	0.078
O4	-1.120	-1.387	0.763
C5	0.243	0.062	-0.547
C6	1.242	-1.003	-0.931
C7	1.500	-0.143	0.259
C8	2.566	0.900	0.180
Cl9	2.177	2.310	1.213
H10	-3.185	0.016	1.476
H11	-3.590	-0.932	0.037
H12	-3.990	0.808	0.092
H13	0.175	0.954	-1.152
H14	0.945	-2.023	-0.749
H15	1.820	-0.823	-1.826
H16	1.351	-0.603	1.226
H17	2.674	1.276	-0.834
H18	3.522	0.520	0.525

2.622 eV higher:
atom	x (Å)	y (Å)	z (Å)
C1	-3.318	-0.068	0.263
O2	-2.079	0.412	-0.250
C3	-0.976	-0.415	0.053
O4	-1.175	-1.368	0.672
C5	0.226	0.086	-0.670
C6	1.252	-0.976	-1.049
C7	1.502	-0.139	0.270
C8	2.594	0.866	0.255
Cl9	2.166	2.398	1.178
H10	-3.035	0.031	1.364
H11	-3.551	-0.947	0.104
H12	-3.938	0.811	-0.002
H13	0.137	1.011	-1.150
H14	0.981	-2.089	-0.758
H15	1.781	-0.891	-1.857
H16	1.480	-0.738	1.266
H17	2.800	1.220	-0.888
H18	3.485	0.556	0.595

# N#C/C=C(/O)Cc1ccco1

3.354 eV higher:
atom	x (Å)	y (Å)	z (Å)
N1	-3.637	-0.831	-1.692
C2	-3.051	0.065	-1.299
C3	-2.547	1.053	-0.545
C4	-1.168	1.143	-0.365
O5	-0.486	2.145	0.267
C6	-0.194	0.222	-1.062
C7	0.813	-0.392	-0.018
C8	1.015	-1.728	0.523
C9	2.232	-1.517	1.454
C10	2.453	-0.180	1.443
O11	1.723	0.624	0.395
H12	-3.143	1.861	0.033
H13	0.431	1.950	0.477
H14	0.381	0.733	-1.770
H15	-0.796	-0.560	-1.554
H16	0.421	-2.570	0.187
H17	2.700	-2.191	1.736
H18	3.229	0.464	1.734

Relaxed:
atom	x (Å)	y (Å)	z (Å)
N1	-3.611	-0.798	-1.884
C2	-3.103	0.039	-1.264
C3	-2.480	1.062	-0.500
C4	-1.143	1.131	-0.382
O5	-0.613	2.140	0.337
C6	-0.183	0.176	-1.035
C7	0.797	-0.390	-0.071
C8	1.005	-1.621	0.452
C9	2.101	-1.494	1.369
C10	2.474	-0.196	1.340
O11	1.693	0.503	0.461
H12	-3.105	1.796	-0.013
H13	0.326	1.974	0.481
H14	0.352	0.716	-1.822
H15	-0.734	-0.636	-1.502
H16	0.446	-2.509	0.216
H17	2.546	-2.268	1.967
H18	3.233	0.372	1.845

# C=C/C=C(\C(=O)C(N)=O)[S@@](C)=O

Relaxed:
atom	x (Å)	y (Å)	z (Å)
C1	3.447	1.016	1.118
C2	2.351	0.276	0.894
C3	1.299	0.786	0.041
C4	0.124	0.207	-0.301
C5	-0.275	-1.134	0.159
O6	0.245	-1.708	1.099
C7	-1.414	-1.857	-0.577
N8	-1.512	-3.149	-0.229
O9	-2.132	-1.280	-1.371
S10	-0.840	1.189	-1.499
C11	-2.196	1.597	-0.382
O12	-0.086	2.458	-1.645
H13	4.247	0.657	1.749
H14	3.557	1.997	0.675
H15	2.238	-0.695	1.350
H16	1.473	1.760	-0.410
H17	-2.256	-3.704	-0.611
H18	-0.922	-3.499	0.503
H19	-2.855	2.253	-0.946
H20	-2.726	0.700	-0.081
H21	-1.766	2.129	0.464

10.844 eV higher:
atom	x (Å)	y (Å)	z (Å)
C1	3.490	1.207	1.135
C2	2.492	0.398	0.922
C3	1.048	0.711	0.046
C4	0.169	0.244	-0.453
C5	-0.118	-0.954	0.155
O6	0.221	-1.573	1.093
C7	-1.478	-1.718	-0.583
N8	-1.461	-3.099	-0.275
O9	-2.103	-1.371	-1.345
S10	-0.824	1.215	-1.313
C11	-2.294	1.562	-0.387
O12	-0.037	2.583	-1.682
H13	4.186	0.682	1.864
H14	3.737	1.952	0.712
H15	2.300	-0.719	1.207
H16	1.612	1.648	-0.347
H17	-2.121	-3.636	-0.646
H18	-1.017	-3.288	0.645
H19	-2.811	2.286	-0.958
H20	-2.758	0.722	0.022
H21	-1.555	2.034	0.553